## Geometry of C=CCC(=C)CO/C=C\S, C8H12OS, calculated (isolated molecules, Å, at the energy minimum)

Rotational constants (GHz): 1.477, 0.744, 0.567

22
C=CCC(=C)CO/C=C\S
H -0.9648 -0.4641 -0.8145
C 1.1673 0.2101 0.8998
C 1.1674 1.4187 -1.1042
H 1.3418 -3.0273 -0.3197
O 0.6792 1.3305 0.1633
H -3.1372 -0.0426 2.1275
H -0.8599 -2.2034 -0.5415
H -1.4837 -1.8115 1.9066
S -0.9953 2.9546 -1.8032
H 2.6826 -1.9379 0.3393
C 1.6384 -2.0711 0.0889
H 0.9546 2.2132 -3.0251
C 0.7505 -1.0952 0.2835
H -2.6466 0.6342 0.4765
H 2.2557 0.2631 0.9847
H 0.7301 0.3246 1.8902
C -2.5099 -0.1104 1.2503
H 2.1051 0.9161 -1.3050
H -1.0906 2.6835 -0.4965
C -0.7060 -1.2278 -0.0773
C 0.5264 2.1210 -2.0397
C -1.6050 -1.0783 1.1159